## Computed enthalpies of isomers (gas phase, 298.15 K)

### C10H13NO3 (±0.03 eV)

{"isomer": "c1cc(COCOC[C@@H]2CO2)ccn1", "enthalpy_above_the_lowest_of_these_ev": 2.809}
{"isomer": "O=C(O)[C@@H](Nc1ccco1)C1CCC1", "enthalpy_above_the_lowest_of_these_ev": 1.523}
{"isomer": "Nc1ccc(CC(O)(O)[C@@H]2CO2)cc1", "enthalpy_above_the_lowest_of_these_ev": 1.273}
{"isomer": "CO[C@@](O)(CC=O)c1ccc(N)cc1", "enthalpy_above_the_lowest_of_these_ev": 0.829}
{"isomer": "COCNc1cccc(C(=O)OC)c1", "enthalpy_above_the_lowest_of_these_ev": 0.814}
{"isomer": "CO[C@@H](O)C(=O)Cc1ccc(N)cc1", "enthalpy_above_the_lowest_of_these_ev": 0.796}
{"isomer": "COC(=O)c1cccc(OCCN)c1", "enthalpy_above_the_lowest_of_these_ev": 0.708}
{"isomer": "N[C@@H](CO)C(=O)OCc1ccccc1", "enthalpy_above_the_lowest_of_these_ev": 0.408}
{"isomer": "CC(=O)O[C@@H](N)COc1ccccc1", "enthalpy_above_the_lowest_of_these_ev": 0.382}
{"isomer": "CC(=O)[C@@H]1C(=O)NC(=O)[C@H]1C1CCC1", "enthalpy_above_the_lowest_of_these_ev": 0.186}
{"isomer": "Nc1ccc(COC(=O)CCO)cc1", "enthalpy_above_the_lowest_of_these_ev": 0.181}
{"isomer": "CC(=O)CC(O)(O)c1ccc(N)cc1", "enthalpy_above_the_lowest_of_these_ev": 0.000}

### C5H8O2 (±0.007 eV)

{"isomer": "CO/C=C\\C(C)=O", "enthalpy_above_the_lowest_of_these_ev": 0.137}
{"isomer": "CO/C=C/C(C)=O", "enthalpy_above_the_lowest_of_these_ev": 0.000}

### C6H8O4S (±0.009 eV)

{"isomer": "CS/C(O)=C\\C(=O)CC(=O)O", "enthalpy_above_the_lowest_of_these_ev": 0.520}
{"isomer": "CS/C(O)=C/C(=O)CC(=O)O", "enthalpy_above_the_lowest_of_these_ev": 0.000}

### C8H9F3O2 (±0.01 eV)

{"isomer": "O=C[C@@H](/C=C\\C1CC1)OC(F)(F)F", "enthalpy_above_the_lowest_of_these_ev": 0.085}
{"isomer": "O=C[C@@H](/C=C/C1CC1)OC(F)(F)F", "enthalpy_above_the_lowest_of_these_ev": 0.000}

### C12H23NO (±0.01 eV)

{"isomer": "CCO[C@@]12CCCC[C@@H]1CCNCC2", "enthalpy_above_the_lowest_of_these_ev": 0.079}
{"isomer": "CCO[C@@]12CCCC[C@H]1CCNCC2", "enthalpy_above_the_lowest_of_these_ev": 0.000}

### C9H21N2PS (±0.01 eV)

{"isomer": "CS[C@@]1(P(C)C)CCC[C@@H](CN)N1", "enthalpy_above_the_lowest_of_these_ev": 0.019}
{"isomer": "CS[C@@]1(P(C)C)CCC[C@H](CN)N1", "enthalpy_above_the_lowest_of_these_ev": 0.000}